Computed acidities of CSCC(=O)SCCC(=O)O (isolated molecules, 298.15 K, from a machine-learned potential, ±2 kJ/mol)

{"ion_formed": "CSCC(=O)SCCC(=O)[O-]", "atom": "O", "deprotonation_enthalpy_kj_per_mol": 1414.9}
{"ion_formed": "CS[CH-]C(=O)SCCC(=O)O", "atom": "C", "deprotonation_enthalpy_kj_per_mol": 1452.8}
{"ion_formed": "CSCC(=O)SC[CH-]C(=O)O", "atom": "C", "deprotonation_enthalpy_kj_per_mol": 1491.0}